Enthalpies of isomers of C11H13NOS (computed, gas phase, 298.15 K, ±0.2 kcal/mol)

isomer: relative enthalpy (kcal/mol)
COc1ccc(/C=C/C=N/SC)cc1: 0.0
COc1ccc(/C=C/C=N\SC)cc1: 0.7
COc1ccc(/C=C\C=N\SC)cc1: 3.0
COc1ccc(/C=C\C=N/SC)cc1: 3.6